Acidities (computed, isolated molecules, 298.15 K, ±2 kJ/mol):

**CCC(Br)C#N**

| ion formed | atom | deprotonation enthalpy (kJ/mol) |
| --- | --- | --- |
| CC[C-](Br)C#N | C | 1508 |

**CON1CCC(O)CC1**

| ion formed | atom | deprotonation enthalpy (kJ/mol) |
| --- | --- | --- |
| CON1CCC([O-])CC1 | O | 1550 |

**C=CC(OCC=C[SiH3])[N+](=O)[O-]**

| ion formed | atom | deprotonation enthalpy (kJ/mol) |
| --- | --- | --- |
| C=C[C-](OCC=C[SiH3])[N+](=O)[O-] | C | 1422 |